Computed conformers (gas phase, atoms numbered as in the SMILES, hydrogens last, from a machine-learned potential, ±0.4 kJ/mol)

C#C[C@@H]1C[C@H]1/C=C\OC(F)(F)F

conformer  shape                                                    energy above the lowest (kJ/mol)
1          C4-C5-C6-C7 -147°; C6-C7-O8-C9 -168°; C7-O8-C9-F10 -61°  0.0
2          C4-C5-C6-C7 33°; C6-C7-O8-C9 -172°; C7-O8-C9-F10 -60°    6.2
3          C4-C5-C6-C7 -42°; C6-C7-O8-C9 178°; C7-O8-C9-F10 -179°   6.4
4          C4-C5-C6-C7 -43°; C6-C7-O8-C9 168°; C7-O8-C9-F10 -59°    6.5
5          C4-C5-C6-C7 120°; C6-C7-O8-C9 -177°; C7-O8-C9-F10 180°   7.2

C#C[C@@H]1C[C@@H]1/C=C\Oc1ccccc1

conformer  shape                                                   energy above the lowest (kJ/mol)
1          C4-C5-C6-C7 142°; C6-C7-O8-C9 147°; C7-O8-C9-C10 -26°   0.0
2          C4-C5-C6-C7 168°; C6-C7-O8-C9 60°; C7-O8-C9-C10 15°     5.2
3          C4-C5-C6-C7 51°; C6-C7-O8-C9 -147°; C7-O8-C9-C10 -156°  6.5
4          C4-C5-C6-C7 57°; C6-C7-O8-C9 -149°; C7-O8-C9-C10 27°    6.7

C#C[C@@H]1C[C@H]1/C=C/Oc1ccccc1

conformer  shape                                                  energy above the lowest (kJ/mol)
1          C4-C5-C6-C7 -24°; C6-C7-O8-C9 148°; C7-O8-C9-C10 -25°  0.0
2          C4-C5-C6-C7 103°; C6-C7-O8-C9 148°; C7-O8-C9-C10 157°  1.4
3          C4-C5-C6-C7 -27°; C6-C7-O8-C9 4°; C7-O8-C9-C10 82°     2.6

C#C[C@@H]1C[C@H]1/C=C\Oc1ccccc1

conformer  shape                                                   energy above the lowest (kJ/mol)
1          C4-C5-C6-C7 31°; C6-C7-O8-C9 -150°; C7-O8-C9-C10 -157°  0.0
2          C4-C5-C6-C7 -42°; C6-C7-O8-C9 152°; C7-O8-C9-C10 155°   1.4
3          C4-C5-C6-C7 118°; C6-C7-O8-C9 -151°; C7-O8-C9-C10 28°   1.8
4          C4-C5-C6-C7 121°; C6-C7-O8-C9 153°; C7-O8-C9-C10 154°   3.0

C#C[C@@H]1C[C@@H]1/C=C\c1ccc(OC)cc1

conformer  shape                                                      energy above the lowest (kJ/mol)
1          C4-C5-C6-C7 126°; C6-C7-C8-C9 146°; C10-C11-O12-C13 179°   0.0
2          C4-C5-C6-C7 166°; C6-C7-C8-C9 38°; C10-C11-O12-C13 0°      0.9
3          C4-C5-C6-C7 166°; C6-C7-C8-C9 -146°; C10-C11-O12-C13 0°    0.9
4          C4-C5-C6-C7 51°; C6-C7-C8-C9 33°; C10-C11-O12-C13 -179°    5.2
5          C4-C5-C6-C7 51°; C6-C7-C8-C9 -148°; C10-C11-O12-C13 -179°  5.4

C#C/C=C\[C@@H]1C[C@@H]1B(O)O

conformer  shape                                                                      energy above the lowest (kJ/mol)
1          C3-C4-C5-C6 -148°; C6-C7-B8-O9 161°; C7-B8-O9-H18 2°; C7-B8-O10-H19 -179°  0.0
2          C3-C4-C5-C6 -163°; C6-C7-B8-O9 93°; C7-B8-O9-H18 178°; C7-B8-O10-H19 -4°   8.8
3          C3-C4-C5-C6 156°; C6-C7-B8-O9 -147°; C7-B8-O9-H18 9°; C7-B8-O10-H19 3°     18.5